# Computed isomers (gas phase, 298.15 K)

## C4H7NO2 (±0.7 kJ/mol)

isomer: enthalpy above the lowest of these (kJ/mol)
- C=C/C(CO)=N\O: 0
- C=C/C(CO)=N/O: 2

## C8H6F2N2 (±2 kJ/mol)

- FC(F)c1cnc2cc[nH]c2c1: 0
- FC(F)n1ncc2ccccc21: 30
- N#CCc1cccnc1C(F)F: 33
- FC(F)c1[nH]cc2ncccc12: 34
- FC(F)c1[nH]nc2ccccc12: 52
- C#CCc1ccnc(C(F)F)n1: 184

## C12H15BrF3N3O2S (±1.3 kJ/mol)

- NN(C(=O)c1ccns1)[C@H]1CCCC[C@H](Br)[C@H]1OC(F)(F)F: 0
- NN(C(=O)c1ccns1)[C@H]1CCCC[C@H](Br)[C@@H]1OC(F)(F)F: 3
- NN(C(=O)c1ccns1)[C@H]1CCCC[C@@H](Br)[C@H]1OC(F)(F)F: 11
- NN(C(=O)c1ccns1)[C@H]1CCCC[C@@H](Br)[C@@H]1OC(F)(F)F: 23

## C6H8N2O2S (±2 kJ/mol)

- CCc1nc(CC(=O)O)ns1: 0
- Nc1ccccc1S(N)(=O)=O: 60
- Nc1ccc(S(N)(=O)=O)cc1: 71
- COC(=O)[C@H](N)c1nccs1: 83
- C[C@]1(C(=O)O)SNC[C@@H]1C#N: 85
- Cc1ncccc1S(N)(=O)=O: 96
- Cc1cnccc1S(N)(=O)=O: 104
- Cc1cncc(S(C)(=O)=O)n1: 145
- COC(=O)[C@H]1SCCN1C#N: 155
- Cc1cc(S(C)(=O)=O)cnn1: 222
- OCCc1scnc1/C=N/O: 248
- CCOc1scnc1/C=N/O: 300

## C11H16ClFN2O (±3 kJ/mol)

- CC(C)[C@]1(Cl)[C@H](F)CC[C@@H]1Oc1ncc[nH]1: 0
- CO[C@H](N)c1ccc(F)c([C@@H](C)[C@@H](C)Cl)n1: 27

## C14H20 (±3 kJ/mol)

- Cc1ccc([C@@H]2CC[C@@H](C)CC2)cc1: 0
- C[C@@H]1CC[C@@H](Cc2ccccc2)CC1: 6
- CC[C@@H]1CC[C@@H](c2ccccc2)CC1: 12
- CC[C@H]1CC[C@@H](c2ccc(C)cc2)C1: 27
- CC[C@H]1CC[C@@H](Cc2ccccc2)C1: 34
- Cc1ccc([C@H]2C[C@@H]2C(C)(C)C)cc1: 95

## C3H8BrN (±1 kJ/mol)

- C[C@H](Br)CN: 0
- CCNCBr: 14

## C13H16O2 (±3 kJ/mol)

- CC(=O)CCC(=O)CCc1ccccc1: 0
- O=C(/C=C/CCc1ccccc1)CCO: 73